## (RbF)6 clusters (±0.05 eV), calculated

isomer  shape    neighbours per atom  relative energy (eV)
A       compact  3.3                  0.0
B       compact  3.0                  0.2
C       compact  3.0                  0.2
D       long     3.0                  0.8
E       compact  3.5                  0.8
F       long     3.2                  0.8

Isomer A (Å):
atom,x,y,z
Rb,0.549,-1.190,1.259
Rb,-0.165,2.570,1.071
Rb,-3.008,0.072,0.585
F,1.250,-1.102,-3.257
F,-1.150,0.539,2.297
F,1.419,0.923,-0.246
Rb,3.104,-0.639,-1.542
Rb,0.254,-3.131,-2.036
F,2.091,-2.650,-0.306
Rb,-0.451,0.627,-2.219
F,-2.001,2.082,-0.657
F,-1.324,-1.485,-0.715

Neighbours:
F: 4 with 3 Rb, 2 with 4 Rb
Rb: 4 with 3 F, 2 with 4 F

Isomer B (Å):
Rb 1.471 -2.019 1.835
F 2.525 0.336 1.845
F -2.099 0.055 -1.266
F -0.676 -0.828 2.737
Rb 0.447 1.485 2.940
F 0.386 2.941 0.810
Rb -2.152 -1.553 0.751
F 1.120 1.192 -2.159
F 0.045 -2.558 -0.247
Rb -1.025 2.400 -1.279
Rb -0.034 -1.104 -2.376
Rb 2.591 1.938 -0.174

Neighbours:
F: 6 with 3 Rb
Rb: 6 with 3 F

Isomer C (Å):
atom,x,y,z
Rb,-3.370,-0.213,8.278
F,-0.005,2.401,4.750
Rb,0.392,0.396,6.341
F,-0.878,-0.850,8.226
Rb,-0.171,0.836,10.083
F,-3.527,1.762,6.624
F,-2.637,1.558,10.042
Rb,0.737,4.183,6.501
F,0.881,2.220,8.172
Rb,-2.471,3.137,4.713
F,-1.750,4.822,6.563
Rb,-3.009,3.574,8.455

Neighbours:
F: 6 with 3 Rb
Rb: 6 with 3 F